# Heats of reaction, calculated (gas phase, 298.15 K, ±0.8 kcal/mol)

reaction: reaction enthalpy (kcal/mol)
- C[Si](C)(C)CC(O)c1ccc(N)cc1 + ClCl -> C[Si](C)(C)CC(O)c1ccc(N)cc1Cl + Cl: -29.0
- C[Si](C)(C)CC(O)c1ccc(N)cc1 -> C[Si](C)(C)CC(=O)c1ccc(N)cc1 + [H][H]: 8.5
- C[Si](C)(C)CC(O)c1ccc(N)cc1 + ClCl -> C[Si](C)(C)CC(O)c1ccc(N)c(Cl)c1 + Cl: -30.6
- C[Si](C)(C)CC(O)c1ccc(N)cc1 + ClCl -> C[Si](C)(C)C(Cl)C(O)c1ccc(N)cc1 + Cl: -30.2
- C[Si](C)(C)CC(O)c1ccc(N)cc1 + O[N+](=O)[O-] -> C[Si](C)(C)CC(O)c1ccc(N)cc1[N+](=O)[O-] + O: -27.9
- C[Si](C)(C)CC(O)c1ccc(N)cc1 + O[N+](=O)[O-] -> C[Si](C)(C)CC(O)c1ccc(N)c([N+](=O)[O-])c1 + O: -31.9
- C[Si](C)(C)CC(O)c1ccc(N)cc1 + C -> C[Si](C)(C)CCO + Cc1ccc(N)cc1: 7.9
- C[Si](C)(C)CC(O)c1ccc(N)cc1 + ClCl -> C[Si](C)(CCl)CC(O)c1ccc(N)cc1 + Cl: -26.7
- Cc1ccc(C(C)O)cc1 + ClCl -> Cc1ccc(C(C)O)cc1Cl + Cl: -30.4
- Cc1ccc(C(C)O)cc1 + ClCl -> CC(O)c1ccc(CCl)cc1 + Cl: -27.3
- Cc1ccc(C(C)O)cc1 + C -> CCO + Cc1ccc(C)cc1: 6.2
- Cc1ccc(C(C)O)cc1 + O[N+](=O)[O-] -> Cc1ccc(C(C)O)cc1[N+](=O)[O-] + O: -28.9
- Cc1ccc(C(C)O)cc1 -> CC(=O)c1ccc(C)cc1 + [H][H]: 11.7
- Cc1ccc(C(C)O)cc1 + ClCl -> Cc1ccc(C(O)CCl)cc1 + Cl: -29.1
- Cc1ccc(C(C)O)cc1 + C -> CC + Cc1ccc(CO)cc1: 7.0
- Cc1ccc(C(C)O)cc1 -> C=Cc1ccc(C)cc1 + O: 9.8
- Cc1ccc(CC(N)O)cc1 + C -> CC(N)O + Cc1ccc(C)cc1: 4.2
- Cc1ccc(CC(N)O)cc1 + O[N+](=O)[O-] -> Cc1ccc(CC(N)O)c([N+](=O)[O-])c1 + O: -28.3
- Cc1ccc(CC(N)O)cc1 + ClCl -> NC(O)Cc1ccc(CCl)cc1 + Cl: -27.0
- Cc1ccc(CC(N)O)cc1 + ClCl -> Cc1ccc(CC(N)O)c(Cl)c1 + Cl: -29.6
- Cc1ccc(CC(N)O)cc1 + ClCl -> Cc1ccc(CC(N)O)cc1Cl + Cl: -30.1
- Cc1ccc(CC(N)O)cc1 + O[N+](=O)[O-] -> Cc1ccc(CC(N)O)cc1[N+](=O)[O-] + O: -28.2
- Cc1ccc(CC(N)O)cc1 + C -> CCc1ccc(C)cc1 + NCO: 8.8
- Cc1ccc(CC(N)O)cc1 + ClCl -> Cc1ccc(CC(N)(O)Cl)cc1 + Cl: -35.2
- Cc1ccc(CC(O)[Si](C)(C)C)cc1 + ClCl -> Cc1ccc(CC(O)[Si](C)(C)CCl)cc1 + Cl: -25.9
- Cc1ccc(CC(O)[Si](C)(C)C)cc1 -> Cc1ccc(CC(=O)[Si](C)(C)C)cc1 + [H][H]: 17.2
- Cc1ccc(CC(O)[Si](C)(C)C)cc1 + ClCl -> Cc1ccc(CC(O)[Si](C)(C)C)c(Cl)c1 + Cl: -30.2
- Cc1ccc(CC(O)[Si](C)(C)C)cc1 + ClCl -> Cc1ccc(C(Cl)C(O)[Si](C)(C)C)cc1 + Cl: -32.1
- Cc1ccc(CC(O)[Si](C)(C)C)cc1 + C -> CC(O)[Si](C)(C)C + Cc1ccc(C)cc1: 4.8
- Cc1ccc(CC(O)[Si](C)(C)C)cc1 + O[N+](=O)[O-] -> Cc1ccc(CC(O)[Si](C)(C)C)c([N+](=O)[O-])c1 + O: -28.6
- Cc1ccc(CC(O)[Si](C)(C)C)cc1 + O[N+](=O)[O-] -> Cc1ccc(CC(O)[Si](C)(C)C)cc1[N+](=O)[O-] + O: -28.8
- Cc1ccc(CC(O)[Si](C)(C)C)cc1 -> Cc1ccc(C=C[Si](C)(C)C)cc1 + O: 3.4